Calculated conformers (isolated molecules, atoms numbered as in the SMILES, hydrogens last, from a machine-learned potential, ±0.4 kJ/mol)

C#CC[C@@H](CCC1CC1)c1ccccc1:

| conformer | shape | relative energy (kJ/mol) |
| --- | --- | --- |
| 1 | C2-C3-C4-C5 62°; C3-C4-C5-C6 -175°; C4-C5-C6-C7 -180°; C5-C6-C7-C8 83°; C3-C4-C10-C11 -65° | 0.0 |
| 2 | C2-C3-C4-C5 63°; C3-C4-C5-C6 -175°; C4-C5-C6-C7 65°; C5-C6-C7-C8 -166°; C3-C4-C10-C11 106° | 0.5 |
| 3 | C2-C3-C4-C5 62°; C3-C4-C5-C6 -175°; C4-C5-C6-C7 178°; C5-C6-C7-C8 -83°; C3-C4-C10-C11 -65° | 1.0 |
| 4 | C2-C3-C4-C5 175°; C3-C4-C5-C6 -176°; C4-C5-C6-C7 180°; C5-C6-C7-C8 153°; C3-C4-C10-C11 -65° | 1.5 |
| 5 | C2-C3-C4-C5 175°; C3-C4-C5-C6 -178°; C4-C5-C6-C7 60°; C5-C6-C7-C8 77°; C3-C4-C10-C11 115° | 2.4 |

C#CC[C@@H](CCF)C(C)(C)C:

| conformer | shape | relative energy (kJ/mol) |
| --- | --- | --- |
| 1 | C2-C3-C4-C5 -49°; C3-C4-C5-C6 -52°; C4-C5-C6-F7 -56°; C3-C4-C8-C9 174° | 0.0 |
| 2 | C2-C3-C4-C5 55°; C3-C4-C5-C6 -104°; C4-C5-C6-F7 -65°; C3-C4-C8-C9 55° | 2.3 |
| 3 | C2-C3-C4-C5 -49°; C3-C4-C5-C6 -55°; C4-C5-C6-F7 -171°; C3-C4-C8-C9 -66° | 4.4 |
| 4 | C2-C3-C4-C5 146°; C3-C4-C5-C6 -77°; C4-C5-C6-F7 -66°; C3-C4-C8-C9 49° | 5.1 |
| 5 | C2-C3-C4-C5 88°; C3-C4-C5-C6 -61°; C4-C5-C6-F7 -64°; C3-C4-C8-C9 -56° | 6.3 |

C#CC[C@@H](CCF)C(C)=O:

| conformer | shape | relative energy (kJ/mol) |
| --- | --- | --- |
| 1 | C2-C3-C4-C5 -67°; C3-C4-C5-C6 -164°; C4-C5-C6-F7 62°; C3-C4-C8-C9 54° | 0.0 |
| 2 | C2-C3-C4-C5 64°; C3-C4-C5-C6 -178°; C4-C5-C6-F7 58°; C3-C4-C8-C9 93° | 0.3 |
| 3 | C2-C3-C4-C5 52°; C3-C4-C5-C6 56°; C4-C5-C6-F7 61°; C3-C4-C8-C9 -178° | 0.9 |
| 4 | C2-C3-C4-C5 178°; C3-C4-C5-C6 -70°; C4-C5-C6-F7 -61°; C3-C4-C8-C9 115° | 3.6 |
| 5 | C2-C3-C4-C5 -50°; C3-C4-C5-C6 -54°; C4-C5-C6-F7 -57°; C3-C4-C8-C9 -174° | 3.9 |

C#CC[C@@H](CCOC(C)=O)OC:

| conformer | shape | relative energy (kJ/mol) |
| --- | --- | --- |
| 1 | C2-C3-C4-C5 68°; C3-C4-C5-C6 -173°; C4-C5-C6-O7 63°; C5-C6-O7-C8 82°; C6-O7-C8-C9 -177° | 0.0 |
| 2 | C2-C3-C4-C5 -58°; C3-C4-C5-C6 -64°; C4-C5-C6-O7 -70°; C5-C6-O7-C8 101°; C6-O7-C8-C9 180° | 4.2 |
| 3 | C2-C3-C4-C5 176°; C3-C4-C5-C6 -179°; C4-C5-C6-O7 62°; C5-C6-O7-C8 -180°; C6-O7-C8-C9 178° | 5.0 |
| 4 | C2-C3-C4-C5 162°; C3-C4-C5-C6 -179°; C4-C5-C6-O7 60°; C5-C6-O7-C8 81°; C6-O7-C8-C9 -180° | 5.5 |
| 5 | C2-C3-C4-C5 60°; C3-C4-C5-C6 69°; C4-C5-C6-O7 -75°; C5-C6-O7-C8 -177°; C6-O7-C8-C9 179° | 6.4 |

C#CCC[C@@H](C#N)CCl:

| conformer | shape | relative energy (kJ/mol) |
| --- | --- | --- |
| 1 | C2-C3-C4-C5 61°; C3-C4-C5-C6 63°; C4-C5-C8-Cl9 66° | 0.0 |
| 2 | C2-C3-C4-C5 -54°; C3-C4-C5-C6 -179°; C4-C5-C8-Cl9 -56° | 1.2 |
| 3 | C2-C3-C4-C5 61°; C3-C4-C5-C6 62°; C4-C5-C8-Cl9 -61° | 1.3 |
| 4 | C2-C3-C4-C5 62°; C3-C4-C5-C6 62°; C4-C5-C8-Cl9 175° | 2.7 |
| 5 | C2-C3-C4-C5 179°; C3-C4-C5-C6 61°; C4-C5-C8-Cl9 66° | 3.6 |

C=C[C@@H](CCCl)CC(=O)O:

| conformer | shape | relative energy (kJ/mol) |
| --- | --- | --- |
| 1 | C1-C2-C3-C4 115°; C2-C3-C4-C5 -63°; C3-C4-C5-Cl6 -65°; C2-C3-C7-C8 -62°; C3-C7-C8-O9 0° | 0.0 |
| 2 | C1-C2-C3-C4 120°; C2-C3-C4-C5 -66°; C3-C4-C5-Cl6 179°; C2-C3-C7-C8 168°; C3-C7-C8-O9 -15° | 1.9 |
| 3 | C1-C2-C3-C4 128°; C2-C3-C4-C5 -62°; C3-C4-C5-Cl6 -178°; C2-C3-C7-C8 69°; C3-C7-C8-O9 33° | 2.4 |
| 4 | C1-C2-C3-C4 111°; C2-C3-C4-C5 -63°; C3-C4-C5-Cl6 -65°; C2-C3-C7-C8 -69°; C3-C7-C8-O9 71° | 4.2 |
| 5 | C1-C2-C3-C4 121°; C2-C3-C4-C5 -64°; C3-C4-C5-Cl6 -177°; C2-C3-C7-C8 -64°; C3-C7-C8-O9 7° | 5.3 |